**Vibrations, computed (gas phase, harmonic)**

NNc1ccccc1N(C=O)C(=O)c1nnon1, C9H8N6O3:

Vibrational wavenumbers, cm⁻¹: 28, 37, 45, 62, 108, 123, 136, 182, 201, 219, 229, 254, 273, 318, 352, 385, 403, 482, 493, 521, 569, 591, 636, 643, 664, 676, 706, 748, 761, 776, 797, 844, 882, 902, 956, 959, 974, 1000, 1043, 1044, 1061, 1082, 1097, 1129, 1165, 1176, 1230, 1270, 1318, 1325, 1338, 1350, 1353, 1420, 1475, 1492, 1516, 1552, 1562, 1637, 1652, 1688, 1758, 1779, 3096, 3178, 3193, 3215, 3235, 3477, 3542, 3592
Zero-point energy: 5.020 eV
Entropy at 298.15 K (vibrations below 60 cm^-1 counted as 60): 525.5 J/(mol K)
Rotational constants (GHz): 0.579, 0.383, 0.310

NNc1ccccc1NC(=O)c1ccccc1, C13H13N3O:

Vibrational wavenumbers, cm⁻¹: 36, 40, 63, 116, 130, 150, 167, 222, 252, 277, 315, 342, 386, 410, 411, 470, 481, 514, 531, 555, 577, 612, 625, 682, 700, 705, 727, 740, 760, 805, 834, 858, 864, 885, 915, 947, 949, 951, 984, 996, 1013, 1018, 1048, 1074, 1102, 1115, 1134, 1176, 1176, 1192, 1200, 1250, 1282, 1301, 1320, 1330, 1336, 1342, 1353, 1477, 1484, 1522, 1528, 1555, 1563, 1629, 1639, 1652, 1655, 1685, 1727, 3172, 3178, 3188, 3190, 3198, 3208, 3208, 3215, 3216, 3441, 3522, 3563, 3629
Zero-point energy: 6.620 eV
Entropy at 298.15 K (vibrations below 60 cm^-1 counted as 60): 498.2 J/(mol K)
Rotational constants (GHz): 1.085, 0.241, 0.216